Conformers (computed, isolated molecules, atoms numbered as in the SMILES, hydrogens last, machine-learned potential, ±0.4 kJ/mol)

N[C@@H]1C[C@@H](C[C@]2(B(O)OC(F)F)NC[C@H]3CCO[C@H]32)NN1

conformer: shape | relative energy (kJ/mol)
1: H22-N1-C2-C3 -59°; C3-C4-C5-C6 -175°; C4-C5-C6-B7 173°; C5-C6-B7-O8 -133°; C6-B7-O8-H30 -2°; hydrogen bond O8-H···N13 2.11 Å | 0.00
2: H22-N1-C2-C3 -171°; C3-C4-C5-C6 -67°; C4-C5-C6-B7 71°; C5-C6-B7-O8 -136°; C6-B7-O8-H30 -5°; hydrogen bond O8-H···N13 2.15 Å | 4.87
3: H22-N1-C2-C3 -82°; C3-C4-C5-C6 -92°; C4-C5-C6-B7 165°; C5-C6-B7-O8 103°; C6-B7-O8-H30 6°; hydrogen bond O8-H···O18 1.77 Å | 7.63
4: H22-N1-C2-C3 -180°; C3-C4-C5-C6 -64°; C4-C5-C6-B7 75°; C5-C6-B7-O8 46°; C6-B7-O8-H30 166° | 21.71
5: H22-N1-C2-C3 -80°; C3-C4-C5-C6 -91°; C4-C5-C6-B7 179°; C5-C6-B7-O8 -133°; C6-B7-O8-H30 174° | 24.20

CC(=O)O[C@@H]1C[C@H](CN)OC1=O

1: C1-C2-O4-C5 -178°; C2-O4-C5-C6 -83°; C6-C7-C8-N9 178°; C7-C8-N9-H22 -177° | 0.00
2: C1-C2-O4-C5 175°; C2-O4-C5-C6 68°; C6-C7-C8-N9 -62°; C7-C8-N9-H22 61° | 0.79
3: C1-C2-O4-C5 -178°; C2-O4-C5-C6 -82°; C6-C7-C8-N9 -178°; C7-C8-N9-H22 56° | 1.17
4: C1-C2-O4-C5 -173°; C2-O4-C5-C6 -151°; C6-C7-C8-N9 -177°; C7-C8-N9-H22 -63° | 1.67
5: C1-C2-O4-C5 -178°; C2-O4-C5-C6 -83°; C6-C7-C8-N9 -60°; C7-C8-N9-H22 66° | 1.93

O=C(O)/C=C/C=C\c1ccc(F)cc1

1: O1-C2-O3-H15 0°; O1-C2-C4-C5 -2°; C4-C5-C6-C7 -175°; C6-C7-C8-C9 -143° | 0.00
2: O1-C2-O3-H15 1°; O1-C2-C4-C5 -179°; C4-C5-C6-C7 175°; C6-C7-C8-C9 143° | 1.43
3: O1-C2-O3-H15 0°; O1-C2-C4-C5 0°; C4-C5-C6-C7 37°; C6-C7-C8-C9 -137° | 17.24
4: O1-C2-O3-H15 0°; O1-C2-C4-C5 180°; C4-C5-C6-C7 38°; C6-C7-C8-C9 43° | 19.28

C[C@@H](Br)CC[S@@](C)=O

1: C1-C2-C4-C5 176°; C2-C4-C5-S6 -66°; C4-C5-S6-C7 -172° | 0.00
2: C1-C2-C4-C5 177°; C2-C4-C5-S6 -160°; C4-C5-S6-C7 -66° | 3.21
3: C1-C2-C4-C5 177°; C2-C4-C5-S6 -176°; C4-C5-S6-C7 -173° | 4.92
4: C1-C2-C4-C5 171°; C2-C4-C5-S6 -84°; C4-C5-S6-C7 -78° | 5.07
5: C1-C2-C4-C5 58°; C2-C4-C5-S6 64°; C4-C5-S6-C7 177° | 6.23

C[C@@H](Br)CC[S@](C)=O

1: C1-C2-C4-C5 176°; C2-C4-C5-S6 -174°; C4-C5-S6-C7 174° | 0.00
2: C1-C2-C4-C5 173°; C2-C4-C5-S6 -80°; C4-C5-S6-C7 171° | 0.98
3: C1-C2-C4-C5 178°; C2-C4-C5-S6 -68°; C4-C5-S6-C7 100° | 3.33
4: C1-C2-C4-C5 -59°; C2-C4-C5-S6 -179°; C4-C5-S6-C7 172° | 6.36
5: C1-C2-C4-C5 59°; C2-C4-C5-S6 60°; C4-C5-S6-C7 171° | 7.45

Nc1ccc(CCCc2ccccc2)cc1

1: H17-N1-C2-C3 155°; C4-C5-C6-C7 63°; C5-C6-C7-C8 61°; C6-C7-C8-C9 61°; C7-C8-C9-C10 62° | 0.00
2: H17-N1-C2-C3 156°; C4-C5-C6-C7 104°; C5-C6-C7-C8 -62°; C6-C7-C8-C9 -180°; C7-C8-C9-C10 88° | 2.10
3: H17-N1-C2-C3 -27°; C4-C5-C6-C7 103°; C5-C6-C7-C8 -66°; C6-C7-C8-C9 177°; C7-C8-C9-C10 88° | 2.23
4: H17-N1-C2-C3 156°; C4-C5-C6-C7 89°; C5-C6-C7-C8 -180°; C6-C7-C8-C9 -62°; C7-C8-C9-C10 105° | 2.59
5: H17-N1-C2-C3 28°; C4-C5-C6-C7 81°; C5-C6-C7-C8 177°; C6-C7-C8-C9 -66°; C7-C8-C9-C10 -70° | 2.84